# Conformers (computed, isolated molecules, atoms numbered as in the SMILES, hydrogens last, ±0.4 kJ/mol)

## C[C@H]1C[C@H](c2ccccc2)OC1=O

| conformer | shape | ΔE (kJ/mol) |
| --- | --- | --- |
| 1 | C3-C4-C5-C6 -112° | 0.0 |
| 2 | C3-C4-C5-C6 -84° | 3.6 |

## C=CCO/C=C/c1ccco1

| conformer | shape | ΔE (kJ/mol) |
| --- | --- | --- |
| 1 | C1-C2-C3-O4 0°; C2-C3-O4-C5 180°; C3-O4-C5-C6 0°; C5-C6-C7-C8 179° | 0.0 |
| 2 | C1-C2-C3-O4 -126°; C2-C3-O4-C5 -178°; C3-O4-C5-C6 0°; C5-C6-C7-C8 -179° | 0.3 |
| 3 | C1-C2-C3-O4 -2°; C2-C3-O4-C5 -82°; C3-O4-C5-C6 6°; C5-C6-C7-C8 180° | 2.4 |
| 4 | C1-C2-C3-O4 -124°; C2-C3-O4-C5 70°; C3-O4-C5-C6 176°; C5-C6-C7-C8 180° | 4.7 |
| 5 | C1-C2-C3-O4 0°; C2-C3-O4-C5 -180°; C3-O4-C5-C6 -172°; C5-C6-C7-C8 -178° | 6.5 |

## O=C(O)/C=C/[C@H](O)CCO

| conformer | shape | ΔE (kJ/mol) |
| --- | --- | --- |
| 1 | O1-C2-O3-H11 1°; O1-C2-C4-C5 -1°; C4-C5-C6-O7 2°; C5-C6-O7-H15 -86°; C5-C6-C8-C9 58°; hydrogen bond O7-H···O10 1.94 Å | 0.0 |
| 2 | O1-C2-O3-H11 0°; O1-C2-C4-C5 -179°; C4-C5-C6-O7 5°; C5-C6-O7-H15 -165°; C5-C6-C8-C9 -167°; hydrogen bond O7-H···O10 1.94 Å | 1.6 |
| 3 | O1-C2-O3-H11 0°; O1-C2-C4-C5 180°; C4-C5-C6-O7 -121°; C5-C6-O7-H15 60°; C5-C6-C8-C9 179°; hydrogen bond O10-H···O7 2.02 Å | 5.6 |
| 4 | O1-C2-O3-H11 0°; O1-C2-C4-C5 0°; C4-C5-C6-O7 0°; C5-C6-O7-H15 162°; C5-C6-C8-C9 170° | 6.2 |
| 5 | O1-C2-O3-H11 1°; O1-C2-C4-C5 -180°; C4-C5-C6-O7 -129°; C5-C6-O7-H15 -162°; C5-C6-C8-C9 -171°; hydrogen bond O7-H···O10 1.94 Å | 6.3 |

## O=C(O)/C=C\[C@H](O)CCO

| conformer | shape | ΔE (kJ/mol) |
| --- | --- | --- |
| 1 | O1-C2-O3-H11 0°; O1-C2-C4-C5 -15°; C4-C5-C6-O7 -139°; C5-C6-O7-H15 -177°; C5-C6-C8-C9 -72°; hydrogen bond O10-H···O1 1.94 Å | 0.0 |
| 2 | O1-C2-O3-H11 0°; O1-C2-C4-C5 10°; C4-C5-C6-O7 -63°; C5-C6-O7-H15 70°; C5-C6-C8-C9 83°; hydrogen bond O7-H···O1 1.90 Å | 3.1 |
| 3 | O1-C2-O3-H11 0°; O1-C2-C4-C5 13°; C4-C5-C6-O7 -66°; C5-C6-O7-H15 67°; C5-C6-C8-C9 172°; hydrogen bond O7-H···O1 1.93 Å | 3.2 |
| 4 | O1-C2-O3-H11 0°; O1-C2-C4-C5 -10°; C4-C5-C6-O7 -149°; C5-C6-O7-H15 71°; C5-C6-C8-C9 177°; hydrogen bond O10-H···O7 2.01 Å | 3.4 |
| 5 | O1-C2-O3-H11 0°; O1-C2-C4-C5 13°; C4-C5-C6-O7 -68°; C5-C6-O7-H15 73°; C5-C6-C8-C9 -174°; hydrogen bond O7-H···O1 1.97 Å | 4.0 |